**Electron affinities of radicals (computed, isolated molecules, 298.15 K, ±1.8 kJ/mol)**

radical	anion	electron affinity (kJ/mol)
[NH]CCC(F)F	[NH-]CCC(F)F	108